# Conformers of C[C@@]12NCCC[C@@H]1C[C@@H](C(=O)O)NCN2 (calculated, gas phase, atoms numbered as in the SMILES, hydrogens last, from a machine-learned potential, ±0.004 eV)

| conformer | shape | relative energy (eV) |
| --- | --- | --- |
| 1 | C8-C9-C10-O11 -40°; C9-C10-O12-H30 -4°; C1 on C2 equatorial; N15 on C2 axial; C8 on C7 equatorial; hydrogen bond O12-H···N13 1.91 Å | 0.000 |
| 2 | C8-C9-C10-O11 -28°; C9-C10-O12-H30 -4°; hydrogen bond O12-H···N13 1.93 Å | 0.071 |
| 3 | C8-C9-C10-O11 123°; C9-C10-O12-H30 -179°; C1 on C2 equatorial; N15 on C2 axial; C8 on C7 equatorial | 0.076 |
| 4 | C8-C9-C10-O11 22°; C9-C10-O12-H30 -175°; C1 on C2 equatorial; N15 on C2 axial; C8 on C7 equatorial | 0.141 |
| 5 | C8-C9-C10-O11 -28°; C9-C10-O12-H30 -6°; hydrogen bond O12-H···N13 1.94 Å | 0.207 |